# Enthalpies of isomers, calculated (gas phase, 298.15 K)

## C3H4NO2P (±0.3 kcal/mol)

isomer	ΔH relative to the lowest isomer listed (kcal/mol)
C#CC[P@H][N+](=O)[O-]	0.0
C#C[P@H]C[N+](=O)[O-]	2.0

## C5H10B2O5 (±0.2 kcal/mol)

isomer	ΔH relative to the lowest isomer listed (kcal/mol)
C=CO[C@H](/C=C\B(O)O)B(O)O	0.0
C=CO[C@H](/C=C/B(O)O)B(O)O	1.0

## C13H16O2 (±0.7 kcal/mol)

isomer	ΔH relative to the lowest isomer listed (kcal/mol)
Cc1ccc(/C=C/[C@H](C=O)CCO)cc1	0.0
Cc1ccc([C@H](C=O)/C=C\CCO)cc1	2.1
CC(C)[C@H](C=O)/C=C\Oc1ccccc1	7.3
CC[C@H](C=O)/C=C/c1ccc(OC)cc1	7.7
CC(C)/C=C/[C@H](C=O)Oc1ccccc1	9.3
COC/C=C/C=C/c1ccc(OC)cc1	25.8